## Tautomeric equilibria, computed (gas phase, 298.15 K, from a machine-learned potential, ±0.5 kcal/mol)

tautomer A: tautomer B, ΔH (A to B) (kcal/mol), ΔG (A to B) (kcal/mol)
O=C(C=C[SiH3])Cc1ccc(F)cc1: OC(C=C[SiH3])=Cc1ccc(F)cc1, 5.1, 4.7
CC(C)(C)C1CCN(O)C(=O)C1: CC(C)(C)C1C=C(O)N(O)CC1, 22.1, 22.3
C=CC1CN(NC(C)=O)CCO1: C=CC1CN(N=C(C)O)CCO1, 4.2, 5.0
C=CC1CN(NC(C)=O)CCO1: C=CC1CN(NC(=C)O)CCO1, 21.6, 22.3
C=Cc1cccc(C(C)=O)c1: C=Cc1cccc(C(=C)O)c1, 12.3, 12.7
CC(=O)Nc1cncc([N+](=O)[O-])c1: C=C(O)Nc1cncc([N+](=O)[O-])c1, 23.6, 24.1
COC(=O)CC(C)CC(=O)O: COC(O)=CC(C)CC(=O)O, 25.8, 26.0
COC(=O)CC(C)CC(=O)O: COC(=O)CC(C)C=C(O)O, 23.8, 24.9
COC(=O)CC(C)CC(=O)O: COC(O)=CC(C)C=C(O)O, 49.3, 49.9
Nc1cc(Cl)ccn1: N=c1cc(Cl)cc[nH]1, 13.7, 13.7
Nc1ccn[nH]1: NC1=NN=CC1, 12.6, 13.0
Nc1ccn[nH]1: Nc1cc[nH]n1, -2.6, -2.2
Nc1ccn[nH]1: N=c1cc[nH][nH]1, 19.4, 20.2
Nc1ccn[nH]1: N=C1CC=NN1, 12.7, 13.0
CC#CCC(=O)CO: CC#CCC(O)=CO, 9.1, 9.3
CC#CCC(=O)CO: CC#CC=C(O)CO, 5.8, 5.8
CC#CCC(=O)CO: CC#CCC(O)C=O, 2.9, 3.1
CC(=O)C(N)C(=O)NCCl: C=C(O)C(=N)C(O)NCCl, 28.7, 30.2
CC(=O)C(N)C(=O)NCCl: CC(O)=C(N)C(=O)NCCl, 0.4, 1.0
CC(=O)C(N)C(=O)NCCl: CC(O)C(=N)C(=O)NCCl, 8.6, 8.9
CC(=O)C(N)C(=O)NCCl: CC(=O)C(N)=C(O)NCCl, 9.1, 10.0
CC(=O)C(=O)CCC(=O)N(C)C: CC(=O)C(O)C=CC(=O)N(C)C, 12.1, 12.4
CC(=O)C(=O)CCC(=O)N(C)C: CC(=O)C(O)=CC=C(O)N(C)C, 17.1, 18.4
CC(=O)C(=O)CCC(=O)N(C)C: CC(=O)C(=O)CC=C(O)N(C)C, 21.2, 22.5
CC(=O)C(=O)CCC(=O)N(C)C: CC(=O)C(O)=CCC(=O)N(C)C, 3.7, 4.1
CN(CS)C(=O)CCO: CN(CS)C(O)=CCO, 22.3, 22.7